Conformers (calculated, isolated molecules, atoms numbered as in the SMILES, hydrogens last, from a machine-learned potential, ±0.004 eV)

COc1nscc1C(=O)N/C(=N/c1ccccc1)NO:

| conformer | shape | relative energy (eV) |
| --- | --- | --- |
| 1 | C1-O2-C3-N4 -2°; C6-C7-C8-O9 1°; C7-C8-N10-C11 -169°; C8-N10-C11-N12 152°; C11-N12-C13-C14 -67°; hydrogen bond O20-H···O9 1.81 Å | 0.000 |
| 2 | C1-O2-C3-N4 1°; C6-C7-C8-O9 -1°; C7-C8-N10-C11 176°; C8-N10-C11-N12 -167°; C11-N12-C13-C14 56°; hydrogen bond N19-H···O9 1.88 Å | 0.003 |
| 3 | C1-O2-C3-N4 1°; C6-C7-C8-O9 -145°; C7-C8-N10-C11 173°; C8-N10-C11-N12 -151°; C11-N12-C13-C14 -116°; hydrogen bond O20-H···O9 1.85 Å | 0.257 |
| 4 | C1-O2-C3-N4 1°; C6-C7-C8-O9 -144°; C7-C8-N10-C11 -169°; C8-N10-C11-N12 163°; C11-N12-C13-C14 129°; hydrogen bond N19-H···O9 1.90 Å | 0.264 |

COc1nscc1C(=O)N/C(=N\c1ccccc1)NO:

| conformer | shape | relative energy (eV) |
| --- | --- | --- |
| 1 | C1-O2-C3-N4 2°; C6-C7-C8-O9 -5°; C7-C8-N10-C11 175°; C8-N10-C11-N12 -164°; C11-N12-C13-C14 -69°; hydrogen bond N19-H···O9 1.98 Å; hydrogen bond O20-H···N12 1.92 Å | 0.000 |
| 2 | C1-O2-C3-N4 0°; C6-C7-C8-O9 -3°; C7-C8-N10-C11 177°; C8-N10-C11-N12 -164°; C11-N12-C13-C14 -90°; hydrogen bond N19-H···O9 1.99 Å; hydrogen bond O20-H···N12 1.93 Å | 0.001 |

COc1nsnc1C(=O)OC[C@H](CCO)[C@H](N)C[C@@H]1NCCCS1:

| conformer | shape | relative energy (eV) |
| --- | --- | --- |
| 1 | C1-O2-C3-N4 -7°; N6-C7-C8-O9 -141°; C7-C8-O10-C11 173°; C8-O10-C11-C12 -107°; O10-C11-C12-C13 -172°; C18 on C19 equatorial; hydrogen bond N17-H···O9 2.28 Å; hydrogen bond N20-H···N17 2.18 Å | 0.000 |
| 2 | C1-O2-C3-N4 0°; N6-C7-C8-O9 177°; C7-C8-O10-C11 180°; C8-O10-C11-C12 178°; O10-C11-C12-C13 -51°; C18 on C19 equatorial | 0.051 |
| 3 | C1-O2-C3-N4 0°; N6-C7-C8-O9 152°; C7-C8-O10-C11 173°; C8-O10-C11-C12 -76°; O10-C11-C12-C13 -36°; C18 on C19 equatorial | 0.096 |
| 4 | C1-O2-C3-N4 0°; N6-C7-C8-O9 180°; C7-C8-O10-C11 178°; C8-O10-C11-C12 -80°; O10-C11-C12-C13 -59°; hydrogen bond O15-H···N17 1.87 Å | 0.180 |
| 5 | C1-O2-C3-N4 0°; N6-C7-C8-O9 174°; C7-C8-O10-C11 -179°; C8-O10-C11-C12 104°; O10-C11-C12-C13 52°; C18 on C19 axial; hydrogen bond N17-H···O9 2.21 Å | 0.214 |

COc1nsnc1N(N)C(C)(C)C:

| conformer | shape | relative energy (eV) |
| --- | --- | --- |
| 1 | C1-O2-C3-N4 -1°; N6-C7-N8-N9 -126°; C7-N8-N9-H17 -76°; C7-N8-C10-C11 -71° | 0.000 |
| 2 | C1-O2-C3-N4 -1°; N6-C7-N8-N9 -33°; C7-N8-N9-H17 -81°; C7-N8-C10-C11 -73° | 0.024 |
| 3 | C1-O2-C3-N4 1°; N6-C7-N8-N9 -125°; C7-N8-N9-H17 98°; C7-N8-C10-C11 -69° | 0.073 |
| 4 | C1-O2-C3-N4 0°; N6-C7-N8-N9 -45°; C7-N8-N9-H17 -157°; C7-N8-C10-C11 52° | 0.131 |

COc1nsnc1NNC(F)(F)F:

| conformer | shape | relative energy (eV) |
| --- | --- | --- |
| 1 | C1-O2-C3-N4 0°; N6-C7-N8-N9 14°; C7-N8-N9-C10 -106°; N8-N9-C10-F11 172° | 0.000 |
| 2 | C1-O2-C3-N4 0°; N6-C7-N8-N9 -21°; C7-N8-N9-C10 -76°; N8-N9-C10-F11 -68° | 0.099 |
| 3 | C1-O2-C3-N4 -1°; N6-C7-N8-N9 140°; C7-N8-N9-C10 -59°; N8-N9-C10-F11 -61° | 0.105 |
| 4 | C1-O2-C3-N4 0°; N6-C7-N8-N9 -23°; C7-N8-N9-C10 -97°; N8-N9-C10-F11 65° | 0.119 |

COc1nsnc1S(=O)(=O)c1ccccc1N:

| conformer | shape | relative energy (eV) |
| --- | --- | --- |
| 1 | C1-O2-C3-N4 0°; N6-C7-S8-O9 -2°; C7-S8-C11-C12 104°; C15-C16-N17-H25 17°; hydrogen bond N17-H···O9 2.06 Å | 0.000 |
| 2 | C1-O2-C3-N4 0°; N6-C7-S8-O9 130°; C7-S8-C11-C12 -105°; C15-C16-N17-H25 -157°; hydrogen bond N17-H···O10 2.06 Å | 0.000 |
| 3 | C1-O2-C3-N4 1°; N6-C7-S8-O9 -103°; C7-S8-C11-C12 -102°; C15-C16-N17-H25 -155°; hydrogen bond N17-H···O10 2.03 Å | 0.046 |
| 4 | C1-O2-C3-N4 0°; N6-C7-S8-O9 -43°; C7-S8-C11-C12 -109°; C15-C16-N17-H25 -18°; hydrogen bond N17-H···O10 2.09 Å | 0.047 |